Calculated conformers (gas phase, atoms numbered as in the SMILES, hydrogens last, from a machine-learned potential, ±0.1 kcal/mol):

c1cc(CN[C@H]2CCCN[C@H]3CNC[C@H]23)ccn1

conformer,shape,energy above the lowest (kcal/mol)
1,C2-C3-C4-N5 40°; C3-C4-N5-C6 -178°; C4-N5-C6-C7 83°,0.00
2,C2-C3-C4-N5 154°; C3-C4-N5-C6 -95°; C4-N5-C6-C7 73°,0.18
3,C2-C3-C4-N5 -35°; C3-C4-N5-C6 -71°; C4-N5-C6-C7 172°,0.37
4,C2-C3-C4-N5 127°; C3-C4-N5-C6 -180°; C4-N5-C6-C7 67°,0.40
5,C2-C3-C4-N5 -155°; C3-C4-N5-C6 94°; C4-N5-C6-C7 165°,0.52

c1cc(CN[C@H]2CCCN[C@H]3CNC[C@@H]23)ccn1

conformer,shape,energy above the lowest (kcal/mol)
1,C2-C3-C4-N5 43°; C3-C4-N5-C6 70°; C4-N5-C6-C7 60°; hydrogen bond N5-H···N10 2.19 Å,0.00
2,C2-C3-C4-N5 -67°; C3-C4-N5-C6 -82°; C4-N5-C6-C7 70°; hydrogen bond N5-H···N10 2.23 Å,2.24
3,C2-C3-C4-N5 -116°; C3-C4-N5-C6 56°; C4-N5-C6-C7 66°,2.60
4,C2-C3-C4-N5 43°; C3-C4-N5-C6 170°; C4-N5-C6-C7 66°,2.62

Nc1cccc(/C=C/C[N+](=O)[O-])c1

conformer,shape,energy above the lowest (kcal/mol)
1,H14-N1-C2-C3 157°; C5-C6-C7-C8 169°; C7-C8-C9-N10 -116°; C8-C9-N10-O11 116°,0.00
2,H14-N1-C2-C3 -158°; C5-C6-C7-C8 178°; C7-C8-C9-N10 -117°; C8-C9-N10-O11 116°,0.13
3,H14-N1-C2-C3 -156°; C5-C6-C7-C8 7°; C7-C8-C9-N10 -118°; C8-C9-N10-O11 117°,0.14
4,H14-N1-C2-C3 156°; C5-C6-C7-C8 -10°; C7-C8-C9-N10 -117°; C8-C9-N10-O11 -59°,0.23
5,H14-N1-C2-C3 25°; C5-C6-C7-C8 5°; C7-C8-C9-N10 -115°; C8-C9-N10-O11 107°,0.25

Nc1cccc(/C=C\C[N+](=O)[O-])c1

conformer,shape,energy above the lowest (kcal/mol)
1,H14-N1-C2-C3 -161°; C5-C6-C7-C8 -140°; C7-C8-C9-N10 -112°; C8-C9-N10-O11 97°,0.00
2,H14-N1-C2-C3 159°; C5-C6-C7-C8 -137°; C7-C8-C9-N10 -111°; C8-C9-N10-O11 -69°,0.04
3,H14-N1-C2-C3 27°; C5-C6-C7-C8 -43°; C7-C8-C9-N10 113°; C8-C9-N10-O11 -99°,0.70
4,H14-N1-C2-C3 27°; C5-C6-C7-C8 -42°; C7-C8-C9-N10 -136°; C8-C9-N10-O11 122°,1.26

C#Cc1ncc(NC(=O)[C@H]2C[C@H](CCO)S[C@@H]2C(F)(F)F)nn1

conformer,shape,energy above the lowest (kcal/mol)
1,C5-C6-N7-C8 6°; C6-N7-C8-O9 -1°; N7-C8-C10-C11 -88°; C11-C12-C13-C14 178°; C12-C13-C14-O15 -59°,0.00
2,C5-C6-N7-C8 10°; C6-N7-C8-O9 -2°; N7-C8-C10-C11 -87°; C11-C12-C13-C14 74°; C12-C13-C14-O15 -64°,0.86
3,C5-C6-N7-C8 -2°; C6-N7-C8-O9 -1°; N7-C8-C10-C11 170°; C11-C12-C13-C14 73°; C12-C13-C14-O15 -67°,1.20
4,C5-C6-N7-C8 0°; C6-N7-C8-O9 2°; N7-C8-C10-C11 68°; C11-C12-C13-C14 62°; C12-C13-C14-O15 54°,1.36
5,C5-C6-N7-C8 -4°; C6-N7-C8-O9 0°; N7-C8-C10-C11 170°; C11-C12-C13-C14 -180°; C12-C13-C14-O15 -177°,1.38

C#Cc1ncc(NC(=O)[C@H]2C[C@@H](CCO)S[C@H]2C(F)(F)F)nn1

conformer,shape,energy above the lowest (kcal/mol)
1,C5-C6-N7-C8 5°; C6-N7-C8-O9 -7°; N7-C8-C10-C11 162°; C11-C12-C13-C14 -62°; C12-C13-C14-O15 -58°,0.00
2,C5-C6-N7-C8 3°; C6-N7-C8-O9 3°; N7-C8-C10-C11 -23°; C11-C12-C13-C14 -73°; C12-C13-C14-O15 65°,0.02
3,C5-C6-N7-C8 -2°; C6-N7-C8-O9 5°; N7-C8-C10-C11 -26°; C11-C12-C13-C14 -63°; C12-C13-C14-O15 -56°,0.55
4,C5-C6-N7-C8 -5°; C6-N7-C8-O9 5°; N7-C8-C10-C11 -27°; C11-C12-C13-C14 177°; C12-C13-C14-O15 58°,0.58
5,C5-C6-N7-C8 3°; C6-N7-C8-O9 -6°; N7-C8-C10-C11 161°; C11-C12-C13-C14 -65°; C12-C13-C14-O15 180°,1.65